# Conformers, computed (gas phase, atoms numbered as in the SMILES, hydrogens last, ±0.1 kcal/mol)

## C/C(C=O)=C\P(C)C

conformer: shape | energy above the lowest (kcal/mol)
- 1: C1-C2-C3-O4 1°; C2-C5-P6-C7 -71° | 0.00
- 2: C1-C2-C3-O4 -175°; C2-C5-P6-C7 72° | 3.24
- 3: C1-C2-C3-O4 0°; C2-C5-P6-C7 -52° | 4.78

## C/C(C=O)=C\S(C)(=O)=O

- 1: C1-C2-C3-O4 2°; C2-C5-S6-C7 -78° | 0.00
- 2: C1-C2-C3-O4 0°; C2-C5-S6-C7 -180° | 0.83
- 3: C1-C2-C3-O4 178°; C2-C5-S6-C7 -128° | 2.27
- 4: C1-C2-C3-O4 -180°; C2-C5-S6-C7 180° | 2.57